# Reaction enthalpies from bond strengths, calculated (isolated molecules, 298.15 K, bond dissociation enthalpies in kJ/mol, from a machine-learned potential, ±1.8 kJ/mol)

CC(C)(Br)CCl + [H][H] -> CC(C)Br + CCl; broken C-C in CC(C)(Br)CCl 363.6, H-H in [H][H] 435.4; formed C-H in CC(C)Br 406.8, C-H in CCl 414.8; ΔH 799.0 - 821.6 = -22.6 kJ/mol